# Calculated conformers (isolated molecules, atoms numbered as in the SMILES, hydrogens last, from a machine-learned potential, ±0.4 kJ/mol)

## NC/C=C/[C@H]1C[C@@H]1C(=O)O

| conformer | shape | energy above the lowest (kJ/mol) |
| --- | --- | --- |
| 1 | H11-N1-C2-C3 -176°; N1-C2-C3-C4 -125°; C3-C4-C5-C6 21°; C6-C7-C8-O9 -32°; C7-C8-O10-H21 180° | 0.0 |
| 2 | H11-N1-C2-C3 -175°; N1-C2-C3-C4 -122°; C3-C4-C5-C6 -94°; C6-C7-C8-O9 -33°; C7-C8-O10-H21 180° | 1.4 |
| 3 | H11-N1-C2-C3 176°; N1-C2-C3-C4 124°; C3-C4-C5-C6 -91°; C6-C7-C8-O9 -32°; C7-C8-O10-H21 180° | 1.5 |
| 4 | H11-N1-C2-C3 -63°; N1-C2-C3-C4 -117°; C3-C4-C5-C6 -96°; C6-C7-C8-O9 -33°; C7-C8-O10-H21 180° | 2.1 |
| 5 | H11-N1-C2-C3 68°; N1-C2-C3-C4 6°; C3-C4-C5-C6 -34°; C6-C7-C8-O9 -30°; C7-C8-O10-H21 180° | 5.3 |

## NC/C=C\[C@H]1C[C@H]1C(=O)O

| conformer | shape | energy above the lowest (kJ/mol) |
| --- | --- | --- |
| 1 | H11-N1-C2-C3 -54°; N1-C2-C3-C4 119°; C3-C4-C5-C6 152°; C6-C7-C8-O9 18°; C7-C8-O10-H21 -180° | 0.0 |
| 2 | H11-N1-C2-C3 -72°; N1-C2-C3-C4 -98°; C3-C4-C5-C6 31°; C6-C7-C8-O9 14°; C7-C8-O10-H21 -180° | 3.1 |
| 3 | H11-N1-C2-C3 57°; N1-C2-C3-C4 -105°; C3-C4-C5-C6 29°; C6-C7-C8-O9 13°; C7-C8-O10-H21 -180° | 4.5 |
| 4 | H11-N1-C2-C3 66°; N1-C2-C3-C4 81°; C3-C4-C5-C6 -167°; C6-C7-C8-O9 -28°; C7-C8-O10-H21 -21°; hydrogen bond O10-H···N1 1.87 Å | 4.5 |
| 5 | H11-N1-C2-C3 180°; N1-C2-C3-C4 -83°; C3-C4-C5-C6 25°; C6-C7-C8-O9 -163°; C7-C8-O10-H21 1°; hydrogen bond O10-H···N1 1.91 Å | 9.0 |

## NC/C=C/[C@H]1C[C@H]1O

| conformer | shape | energy above the lowest (kJ/mol) |
| --- | --- | --- |
| 1 | H9-N1-C2-C3 -64°; N1-C2-C3-C4 123°; C3-C4-C5-C6 149°; C6-C7-O8-H19 143° | 0.0 |
| 2 | H9-N1-C2-C3 -176°; N1-C2-C3-C4 -122°; C3-C4-C5-C6 147°; C6-C7-O8-H19 144° | 0.2 |
| 3 | H9-N1-C2-C3 58°; N1-C2-C3-C4 1°; C3-C4-C5-C6 148°; C6-C7-O8-H19 144° | 0.7 |
| 4 | H9-N1-C2-C3 -64°; N1-C2-C3-C4 123°; C3-C4-C5-C6 142°; C6-C7-O8-H19 -74° | 2.7 |

## NC/C=C\[C@H]1C[C@H]1O

| conformer | shape | energy above the lowest (kJ/mol) |
| --- | --- | --- |
| 1 | H9-N1-C2-C3 174°; N1-C2-C3-C4 91°; C3-C4-C5-C6 -140°; C6-C7-O8-H19 135°; hydrogen bond O8-H···N1 1.91 Å | 0.0 |
| 2 | H9-N1-C2-C3 -64°; N1-C2-C3-C4 14°; C3-C4-C5-C6 -135°; C6-C7-O8-H19 137°; hydrogen bond O8-H···N1 1.95 Å | 12.4 |
| 3 | H9-N1-C2-C3 -178°; N1-C2-C3-C4 -125°; C3-C4-C5-C6 149°; C6-C7-O8-H19 141° | 13.5 |
| 4 | H9-N1-C2-C3 -80°; N1-C2-C3-C4 118°; C3-C4-C5-C6 -136°; C6-C7-O8-H19 59° | 14.8 |

## NC/C=C\[C@H]1C[C@@H]1O

| conformer | shape | energy above the lowest (kJ/mol) |
| --- | --- | --- |
| 1 | H9-N1-C2-C3 66°; N1-C2-C3-C4 -127°; C3-C4-C5-C6 144°; C6-C7-O8-H19 -148° | 0.0 |
| 2 | H9-N1-C2-C3 -163°; N1-C2-C3-C4 -40°; C3-C4-C5-C6 -122°; C6-C7-O8-H19 -136° | 2.9 |
| 3 | H9-N1-C2-C3 177°; N1-C2-C3-C4 126°; C3-C4-C5-C6 -131°; C6-C7-O8-H19 74° | 5.2 |
| 4 | H9-N1-C2-C3 65°; N1-C2-C3-C4 -129°; C3-C4-C5-C6 57°; C6-C7-O8-H19 -146° | 6.6 |
| 5 | H9-N1-C2-C3 66°; N1-C2-C3-C4 -128°; C3-C4-C5-C6 -146°; C6-C7-O8-H19 76° | 6.6 |

## NC/C=C/[C@H]1C[C@H]1[SiH3]

| conformer | shape | energy above the lowest (kJ/mol) |
| --- | --- | --- |
| 1 | H9-N1-C2-C3 -177°; N1-C2-C3-C4 -123°; C3-C4-C5-C6 149° | 0.0 |
| 2 | H9-N1-C2-C3 -66°; N1-C2-C3-C4 122°; C3-C4-C5-C6 20° | 2.6 |
| 3 | H9-N1-C2-C3 65°; N1-C2-C3-C4 115°; C3-C4-C5-C6 19° | 2.8 |
| 4 | H9-N1-C2-C3 65°; N1-C2-C3-C4 -125°; C3-C4-C5-C6 17° | 3.2 |
| 5 | H9-N1-C2-C3 53°; N1-C2-C3-C4 -118°; C3-C4-C5-C6 17° | 3.6 |